Computed vibrations of O=C(O)CCOCOCCl, C5H9ClO4 (gas phase, harmonic)

Harmonic vibrations (cm^-1): 36, 52, 74, 91, 122, 157, 216, 271, 390, 427, 462, 482, 558, 592, 602, 696, 714, 814, 865, 953, 997, 1011, 1016, 1069, 1098, 1167, 1186, 1213, 1255, 1296, 1315, 1347, 1358, 1364, 1393, 1427, 1444, 1465, 1501, 1508, 1523, 1819, 3048, 3056, 3060, 3105, 3112, 3128, 3139, 3204, 3777
Zero-point energy: 94.3 kcal/mol
Entropy at 298.15 K (vibrations below 60 cm^-1 counted as 60): 436.1 J/(mol K)
Rotational constants (GHz): 1.789, 0.696, 0.580